## Computed torsional profiles (gas phase, the rest relaxed at each angle, atoms numbered as in the SMILES, hydrogens last, from a machine-learned potential, ±0.4 kJ/mol)

### C[C@@H](N=O)[S@@](C)=O

C1-C2-N3-O4 angle (degrees)  relative energy (kJ/mol)
-165                         1
-150                         0
-135                         0
-120                         2
-105                         3
-90                          5
-75                          8
-60                          9
-45                          8
-30                          6
-15                          3
0                            2
15                           3
30                           5
45                           8
60                           10
75                           10
90                           9
105                          8
120                          8
135                          8
150                          10
165                          9
180                          5

### C=C(C)OC

C1-C2-O4-C5 angle (degrees)  relative energy (kJ/mol)
-165                         21
-150                         20
-135                         20
-120                         22
-105                         24
-90                          25
-75                          25
-60                          23
-45                          16
-30                          8
-15                          2
0                            0
15                           2
30                           8
45                           16
60                           23
75                           25
90                           25
105                          24
120                          22
135                          20
150                          20
165                          21
180                          22

### CC#CC=C=CCF

C5-C6-C7-F8 angle (degrees)  relative energy (kJ/mol)
-165                         6
-150                         3
-135                         1
-120                         0
-105                         1
-90                          4
-75                          7
-60                          10
-45                          10
-30                          8
-15                          6
0                            5
15                           6
30                           8
45                           10
60                           10
75                           7
90                           4
105                          1
120                          0
135                          1
150                          3
165                          6
180                          8

### O=Cc1ncccn1

O1-C2-C3-N4 angle (degrees)  relative energy (kJ/mol)
-165                         1
-150                         3
-135                         7
-120                         12
-105                         17
-90                          19
-75                          17
-60                          12
-45                          7
-30                          3
-15                          1
0                            0
15                           1
30                           3
45                           7
60                           12
75                           17
90                           19
105                          17
120                          12
135                          7
150                          3
165                          1
180                          0

### C[S@@](=O)c1ccco1

C1-S2-C4-C5 angle (degrees)  relative energy (kJ/mol)
-165                         8
-150                         5
-135                         1
-120                         0
-105                         1
-90                          3
-75                          6
-60                          8
-45                          8
-30                          7
-15                          7
0                            7
15                           9
30                           11
45                           14
60                           16
75                           14
90                           9
105                          5
120                          2
135                          1
150                          2
165                          5
180                          8